Calculated bonds broken and formed (isolated molecules, 298.15 K, bond dissociation enthalpies in kJ/mol, machine-learned potential, ±2 kJ/mol)

FC(F)(F)c1cccc(OCCl)c1 + methane (C) -> chloromethane (CCl) + COc1cccc(C(F)(F)F)c1: ΔH 22.4 kJ/mol
  broken: Cl-C in FC(F)(F)c1cccc(OCCl)c1 345.1, C-H in methane (C) 438.0
  formed: Cl-C in chloromethane (CCl) 349.7, C-H in COc1cccc(C(F)(F)F)c1 411.0